Isomers, computed (isolated molecules, 298.15 K)

C8H14O (±0.8 kJ/mol):

| isomer | relative enthalpy (kJ/mol) |
| --- | --- |
| C/C=C\[C@H](O)C1CCC1 | 6.8 |
| C/C=C/[C@H](O)C1CCC1 | 0.0 |

C10H15NO2S (±1 kJ/mol):

| isomer | relative enthalpy (kJ/mol) |
| --- | --- |
| C[S@](=O)C[C@H](CN)Oc1ccccc1 | 2.9 |
| C[S@](=O)C[C@@H](CN)Oc1ccccc1 | 0.0 |

C15H30N2O2Si (±1.3 kJ/mol):

| isomer | relative enthalpy (kJ/mol) |
| --- | --- |
| CC(=O)C[Si](C)(C)[C@H]1CCC[C@@H]2CC[C@H](NO)[C@]21CN | 17.4 |
| CC(=O)C[Si](C)(C)[C@H]1CCC[C@H]2CC[C@H](NO)[C@]21CN | 4.1 |
| CC(=O)C[Si](C)(C)[C@H]1CCC[C@H]2CC[C@@H](NO)[C@@]21CN | 3.3 |
| CC(=O)C[Si](C)(C)[C@H]1CCC[C@H]2CC[C@H](NO)[C@@]21CN | 0.0 |

C10H20BNO2 (±1 kJ/mol):

| isomer | relative enthalpy (kJ/mol) |
| --- | --- |
| OB(O)[C@H]1CC[C@@H]2CCCN[C@@H]2CC1 | 7.5 |
| OB(O)[C@H]1CC[C@H]2CCCN[C@H]2CC1 | 7.2 |
| OB(O)[C@H]1CC[C@H]2CCCN[C@@H]2CC1 | 4.1 |
| OB(O)[C@H]1CC[C@@H]2CCCN[C@H]2CC1 | 0.0 |

C5H11NOS (±0.8 kJ/mol):

| isomer | relative enthalpy (kJ/mol) |
| --- | --- |
| N[C@H]1CCC[C@@H](S)O1 | 2.0 |
| N[C@H]1CCC[C@H](S)O1 | 0.0 |

C6H6ClF3O3 (±2 kJ/mol):

| isomer | relative enthalpy (kJ/mol) |
| --- | --- |
| C=C[C@H](Cl)OC(=O)COC(F)(F)F | 85.1 |
| C=C[C@H](OC(=O)CCl)OC(F)(F)F | 74.6 |
| O=C(/C=C/OC(F)(F)F)OCCCl | 60.6 |
| O=C(/C=C/[C@H](O)CCl)OC(F)(F)F | 45.9 |
| O=C1OC[C@H](OC(F)(F)F)[C@@H]1CCl | 0.0 |

C8H11N5O2S2 (±1.1 kJ/mol):

| isomer | relative enthalpy (kJ/mol) |
| --- | --- |
| CC[C@H]1C[C@@H](/N=N/c2nsnc2[N+](=O)[O-])CS1 | 2.8 |
| CC[C@H]1C[C@H](/N=N/c2nsnc2[N+](=O)[O-])CS1 | 0.0 |

C8H18O3 (±2 kJ/mol):

| isomer | relative enthalpy (kJ/mol) |
| --- | --- |
| COC[C@](O)(CC(C)C)OC | 41.0 |
| CO[C@](O)(CCCO)C(C)C | 0.0 |